**Geometry (calculated, isolated molecules, Å, at the energy minimum)**

26
C12H10N2O2
O -2.0115 -4.2756 0.7692
H -1.1929 0.2992 1.7550
H -2.0048 -2.0546 1.6345
C 0.8068 1.4192 0.3149
C 0.9261 -0.8949 -0.6072
C -0.5109 2.1390 -1.7957
C -0.7373 -0.4000 1.0681
C -1.1931 -1.7099 1.0139
N 3.2436 -0.0271 2.3718
N -1.0593 -3.9731 0.0662
H -0.4143 2.8901 -2.5637
C -1.4075 2.4122 -0.6346
C 1.9029 1.7308 1.0296
C 0.0921 2.4619 -0.4459
H -1.9399 1.5756 -0.2099
C 2.6362 0.7546 1.7691
H 1.7562 -0.5753 -1.2214
H 0.5198 3.4494 -0.3445
H -0.4364 1.1168 -2.1353
H 0.9383 -2.9294 -1.3316
H 2.2697 2.7470 1.0680
O -0.4814 -4.7342 -0.6946
C 0.3190 0.0172 0.2568
C -0.5757 -2.5874 0.1374
C 0.4814 -2.2079 -0.6734
H -1.9273 3.3565 -0.5965
SMILES: N#C/C=C(\c1ccc([N+](=O)[O-])cc1)C1CC1

36
C15H19FO
H -3.1785 -1.7335 1.2964
H -2.8914 -1.1470 -2.3840
O 0.1476 0.5066 2.1482
H 2.7764 0.3300 2.2354
H 4.3923 -1.5169 1.8966
C -2.8426 -1.8214 0.2627
H -3.6269 -2.3257 -0.3026
C 0.5988 1.7486 1.6400
C -2.5676 -0.4538 -0.3521
H -1.9539 -2.4528 0.2400
C 3.8615 -1.0822 1.0628
H 3.5885 -1.4778 -2.2931
C -2.1187 -0.6379 -1.8053
H -4.6396 -0.1215 -0.9061
H -1.2033 -1.2283 -1.8533
H 1.9612 0.3729 -1.9673
C 2.9563 -0.0433 1.2381
C 1.3457 1.6467 0.3303
H 0.4659 3.3944 -0.4529
H -1.2528 1.2793 -0.0422
H -3.6886 1.3608 -0.7678
C -1.4929 0.3113 0.3795
H 1.7797 2.6217 -1.4974
C 1.1870 2.6002 -0.5942
H 1.2617 2.1327 2.4152
C 2.5107 -0.0164 -1.1215
H -4.2093 0.5113 0.6901
C 3.4102 -1.0564 -1.3152
H -1.9246 0.3280 -2.2745
C 2.2817 0.5179 0.1498
C 4.0742 -1.5662 -0.2144
H -0.2353 2.4471 1.5329
F 4.9430 -2.5755 -0.3905
C -0.8336 -0.1322 1.4507
C -3.8555 0.3748 -0.3318
H -1.0273 -1.0958 1.8977
SMILES: C=C(CO/C=C/C(C)(C)C)c1ccc(F)cc1

17
C4H6N4O2S
H -3.6782 -1.3724 -0.8261
S 2.0637 0.0434 0.3102
N -1.3271 0.1506 0.7976
H -0.2672 0.3333 -2.3804
O 3.2076 0.8226 0.6392
H 1.0325 1.8312 -0.7477
N -2.0267 -0.5589 -1.7764
C -0.9079 0.0980 -1.5404
H 0.6141 1.7831 0.9828
H 1.7274 -0.3265 2.4852
N -2.4565 -0.5235 0.5716
H 0.8823 -1.4262 1.5175
N 1.7023 -0.8463 1.6206
O 2.0337 -0.8399 -0.8088
C -2.7522 -0.8348 -0.6832
C 0.7101 1.1937 0.0744
C -0.5580 0.4725 -0.2361
SMILES: NS(=O)(=O)Cc1cncnn1

28
C13H9N5O
C 0.2332 -0.2612 0.4391
H -1.3279 3.4533 -1.8688
H -1.1505 -1.8709 0.3010
C -1.4133 -0.9933 4.9605
H 1.1225 1.4398 3.2445
C 0.8951 0.6840 1.2523
H 1.7612 0.1820 -5.5153
N -0.5481 -0.1242 4.4995
H -2.3750 -2.7406 2.3934
C 1.9605 -0.6019 -4.7992
C -0.7376 2.6084 -2.1924
H 1.6985 -1.3120 -2.8366
C 0.2429 0.6655 -1.7177
C -1.8462 -1.9912 2.9728
N -0.4712 1.6636 -1.2740
C 0.6923 0.5987 -3.0600
N 0.3768 1.5816 -3.8891
O 0.5745 -0.3580 -0.9076
C 1.4947 -0.5269 -3.5499
N -2.0904 -1.9432 4.2604
C -0.6644 -1.1524 0.9462
C -0.9384 -1.1169 2.3334
H -1.6224 -0.9626 6.0211
H 1.6039 1.3614 0.7983
C -0.2956 -0.1754 3.1628
N -0.3547 2.6154 -3.4555
H 2.5459 -1.4522 -5.1137
C 0.6336 0.7294 2.5945
SMILES: C=Cc1nncnc1Oc1ccc2ncncc2c1